## Computed geometry (isolated molecules, Å, at the energy minimum)

34
C11H20O2S
C -0.2019 -0.1744 -0.4890
H 4.4287 0.7598 -0.6992
C 2.3186 0.2441 -0.8053
H -4.8493 -0.2187 -0.1641
C -1.4133 0.0069 0.4238
C 3.5736 0.6606 -0.0307
H -1.2758 -1.9287 1.3526
H -1.4313 1.0521 0.7596
H -0.1846 -1.2087 -0.8434
C -2.5011 -0.6974 2.6142
H -0.3469 0.4516 -1.3754
H -2.5473 0.3351 2.9678
H 1.7236 -1.3737 -2.1314
H -2.6858 -1.2843 -0.7335
C 2.0492 1.2959 -1.8639
H 3.4223 1.6073 0.4844
H 1.3839 -0.5658 0.9258
H 3.8093 -0.1049 0.7088
C -2.6945 -0.2542 -0.3675
C -1.3267 -0.8814 1.6640
C -3.9634 -0.0246 0.4387
H 1.6195 3.0985 -2.0707
H 1.0394 1.1379 0.6761
H -2.7080 0.4017 -1.2427
H -0.4082 -0.6579 2.2114
H -2.4012 -1.3423 3.4860
O 2.0905 1.1297 -3.0552
H 2.6910 -1.8697 -0.7326
C 2.5564 -1.0966 -1.4897
H -4.0161 1.0094 0.7864
S -4.0841 -1.1278 1.8625
C 1.1293 0.1763 0.1662
H 3.4496 -1.0572 -2.1099
O 1.7546 2.5017 -1.3241

Structure: CC(C)(CCC1CCSCC1)C(=O)O